Relaxed molecules, calculated positions (Å). Atoms in the order of the SMILES, hydrogens last

**COC(=O)CC=C=CC#N**

Bonds of each atom but hydrogen, with their lengths:
C1: O2 1.433, H11 1.086, H12 1.087, H13 1.083
O2: C1 1.433, C3 1.339
C3: O2 1.339, O4 1.203, C5 1.509
O4: C3 1.203
C5: C3 1.509, C6 1.499, H14 1.088, H15 1.093
C6: C5 1.499, C7 1.303, H16 1.083
C7: C6 1.303, C8 1.314
C8: C7 1.314, C9 1.431, H17 1.081
C9: C8 1.431, N10 1.157
N10: C9 1.157

Double bonds: C3=O4, C6=C7, C7=C8
Triple bond: C9#N10

Positions:
C1 0.613 -1.754 3.119
O2 -0.179 -1.023 2.174
C3 0.530 -0.340 1.266
O4 1.732 -0.331 1.219
C5 -0.383 0.428 0.342
C6 0.355 0.946 -0.856
C7 -0.083 0.816 -2.076
C8 -0.527 0.675 -3.305
C9 -1.386 1.647 -3.910
N10 -2.086 2.414 -4.421
H11 1.244 -2.472 2.603
H12 1.240 -1.074 3.690
H13 -0.097 -2.257 3.763
H14 -1.225 -0.200 0.057
H15 -0.792 1.260 0.921
H16 1.299 1.449 -0.684
H17 -0.255 -0.185 -3.901

**C[S@@](=O)CC(N)=S**

Bonds of each atom but hydrogen, with their lengths:
C1: S2 1.793, H8 1.087, H9 1.088, H10 1.088
S2: C1 1.793, O3 1.492, C4 1.822
O3: S2 1.492
C4: S2 1.822, C5 1.505, H11 1.087, H12 1.090
C5: C4 1.505, N6 1.338, S7 1.647
N6: C5 1.338, H13 1.015, H14 1.005
S7: C5 1.647

Double bonds: S2=O3, C5=S7

Positions:
C1 -0.872 1.382 0.854
S2 -1.564 0.062 -0.143
O3 -1.350 0.440 -1.570
C4 -0.322 -1.214 0.245
C5 1.096 -0.779 -0.009
N6 1.318 -0.342 -1.254
S7 2.243 -0.852 1.171
H8 -1.511 2.248 0.699
H9 0.145 1.594 0.532
H10 -0.889 1.079 1.899
H11 -0.453 -1.501 1.285
H12 -0.594 -2.045 -0.405
H13 0.524 -0.099 -1.838
H14 2.230 0.026 -1.463